# Computed conformers (gas phase, atoms numbered as in the SMILES, hydrogens last, machine-learned potential, ±0.1 kcal/mol)

## NS(=O)(=O)[C@@H]1CCC[C@@H]2CCCC[C@@H](C(=O)O)[C@H]21

conformer  shape                                                                                                                                                                                 energy above the lowest (kcal/mol)
1          H19-N1-S2-O3 120°; N1-S2-C5-C6 -49°; C13-C14-C15-O16 127°; C14-C15-O17-H38 -177°; S2 on C5 equatorial; C10 on C9 equatorial; C14 on C18 equatorial                                    0.00
2          H19-N1-S2-O3 -7°; N1-S2-C5-C6 -48°; C13-C14-C15-O16 -34°; C14-C15-O17-H38 176°; S2 on C5 equatorial; C10 on C9 equatorial; C14 on C18 equatorial                                      2.09
3          H19-N1-S2-O3 134°; N1-S2-C5-C6 76°; C13-C14-C15-O16 -36°; C14-C15-O17-H38 175°; S2 on C5 equatorial; C10 on C9 equatorial; C14 on C18 equatorial                                      2.86
4          H19-N1-S2-O3 -128°; N1-S2-C5-C6 -60°; C13-C14-C15-O16 140°; C14-C15-O17-H38 -177°                                                                                                     3.38
5          H19-N1-S2-O3 -116°; N1-S2-C5-C6 -159°; C13-C14-C15-O16 16°; C14-C15-O17-H38 -173°; S2 on C5 equatorial; C10 on C9 equatorial; C14 on C18 equatorial; hydrogen bond N1-H···O16 1.94 Å  3.59

## NS(=O)(=O)[C@@H]1CCC[C@@H]2CCCC[C@H](C(=O)O)[C@H]21

conformer  shape                                                                                                                                                                                 energy above the lowest (kcal/mol)
1          H19-N1-S2-O3 -26°; N1-S2-C5-C6 67°; C13-C14-C15-O16 -106°; C14-C15-O17-H38 -180°; S2 on C5 equatorial; C10 on C9 equatorial; C14 on C18 equatorial; hydrogen bond N1-H···O16 2.00 Å   0.00
2          H19-N1-S2-O3 -115°; N1-S2-C5-C6 -153°; C13-C14-C15-O16 93°; C14-C15-O17-H38 -177°; S2 on C5 equatorial; C10 on C9 equatorial; C14 on C18 equatorial; hydrogen bond N1-H···O16 2.08 Å  0.05
3          H19-N1-S2-O3 -139°; N1-S2-C5-C6 -45°; C13-C14-C15-O16 -123°; C14-C15-O17-H38 179°; S2 on C5 equatorial; C10 on C9 equatorial; C14 on C18 equatorial                                   0.50
4          H19-N1-S2-O3 -155°; N1-S2-C5-C6 72°; C13-C14-C15-O16 -110°; C14-C15-O17-H38 13°; S2 on C5 equatorial; C10 on C9 equatorial; C14 on C18 equatorial; hydrogen bond N1-H···O16 2.08 Å    2.14
5          H19-N1-S2-O3 -132°; N1-S2-C5-C6 -61°; C13-C14-C15-O16 51°; C14-C15-O17-H38 -177°; S2 on C5 equatorial; C10 on C9 equatorial; C14 on C18 equatorial                                    2.80

## NS(=O)(=O)[C@@H]1CCC[C@@H]2CCOCC[C@@H]21

conformer  shape                                                                                               energy above the lowest (kcal/mol)
1          H16-N1-S2-O3 3°; N1-S2-C5-C6 -70°; S2 on C5 equatorial; C10 on C9 equatorial; C14 on C15 axial      0.00
2          H16-N1-S2-O3 -122°; N1-S2-C5-C6 -180°; S2 on C5 equatorial; C10 on C9 equatorial; C14 on C15 axial  0.58
3          H16-N1-S2-O3 4°; N1-S2-C5-C6 50°; S2 on C5 equatorial; C10 on C9 equatorial; C14 on C15 axial       1.48
4          H16-N1-S2-O3 132°; N1-S2-C5-C6 -68°                                                                 3.00
5          H16-N1-S2-O3 121°; N1-S2-C5-C6 52°                                                                  3.63

## NS(=O)(=O)[C@@H]1CCC[C@@H]2CCOCC[C@H]21

conformer  shape                                                                                                   energy above the lowest (kcal/mol)
1          H16-N1-S2-O3 -127°; N1-S2-C5-C6 63°; S2 on C5 equatorial; C10 on C9 equatorial; C14 on C15 equatorial   0.00
2          H16-N1-S2-O3 -10°; N1-S2-C5-C6 -54°; S2 on C5 equatorial; C10 on C9 equatorial; C14 on C15 equatorial   0.24
3          H16-N1-S2-O3 -138°; N1-S2-C5-C6 -46°; S2 on C5 equatorial; C10 on C9 equatorial; C14 on C15 equatorial  1.55
4          H16-N1-S2-O3 -9°; N1-S2-C5-C6 -147°; S2 on C5 equatorial; C10 on C9 equatorial; C14 on C15 equatorial   1.59
5          H16-N1-S2-O3 118°; N1-S2-C5-C6 -46°; S2 on C5 equatorial; C10 on C9 equatorial; C14 on C15 equatorial   1.82